Calculated tautomers (isolated molecules, 298.15 K, machine-learned potential, ±0.3 kcal/mol):

tautomer A: tautomer B, ΔH (A to B) (kcal/mol), ΔG (A to B) (kcal/mol)
Sc1csc(Br)n1: S=C1CSC(Br)=N1, 8.2, 8.8